**Reaction enthalpies from bond strengths, computed (isolated molecules, 298.15 K, bond dissociation enthalpies in kJ/mol, from a machine-learned potential, ±2 kJ/mol)**

CC=C=CB(O)O + hydrogen sulfide, S -> methanethiol, CS + C=C=CB(O)O
Broken: C-C in CC=C=CB(O)O 331.4, S-H in hydrogen sulfide, S 380.5
Formed: C-S in methanethiol, CS 311.1, C-H in C=C=CB(O)O 376.3
ΔH = 711.9 - 687.4 = 24.5 kJ/mol

N#Cc1ccc(C=CCC=O)cc1 + water, O -> N#Cc1ccc(C=CO)cc1 + acetaldehyde, CC=O
Broken: C-C in N#Cc1ccc(C=CCC=O)cc1 392.0, O-H in water, O 496.4
Formed: C-O in N#Cc1ccc(C=CO)cc1 457.3, C-H in acetaldehyde, CC=O 398.6
ΔH = 888.4 - 855.9 = 32.5 kJ/mol

BrCC=CC1CO1 + water, O -> OC=CC1CO1 + bromomethane, CBr
Broken: C-C in BrCC=CC1CO1 425.6, O-H in water, O 496.4
Formed: C-O in OC=CC1CO1 474.3, C-H in bromomethane, CBr 420.9
ΔH = 922.0 - 895.2 = 26.8 kJ/mol

N#Cc1ccc(CC(=N)O)cc1 + water, O -> N#CO + N=C(O)Cc1ccccc1
Broken: C-C in N#Cc1ccc(CC(=N)O)cc1 558.4, O-H in water, O 496.4
Formed: C-O in N#CO 491.9, C-H in N=C(O)Cc1ccccc1 472.8
ΔH = 1054.8 - 964.7 = 90.1 kJ/mol

CC(C)c1ccc(C2CC2)s1 + chloromethane, CCl -> methane, C + CC(C)c1ccc(C2(Cl)CC2)s1
Broken: H-C in CC(C)c1ccc(C2CC2)s1 395.2, C-Cl in chloromethane, CCl 349.7
Formed: H-C in methane, C 438.0, C-Cl in CC(C)c1ccc(C2(Cl)CC2)s1 326.0
ΔH = 744.9 - 764.0 = -19.1 kJ/mol